Proton affinities, computed (gas phase, 298.15 K, from a machine-learned potential, ±0.5 kcal/mol):

**OCC=CC(F)F**

ion formed,atom,proton affinity (kcal/mol)
[OH2+]CC=CC(F)F,O,186.6

**COC(=O)c1cccc(Br)n1**

ion formed,atom,proton affinity (kcal/mol)
COC(=O)c1cccc(Br)[nH+]1,N,220.1
COC(=[OH+])c1cccc(Br)n1,O,208.4